**Calculated conformers of CCOc1cc(CCO)cc2ccccc12 (isolated molecules, atoms numbered as in the SMILES, hydrogens last, ±0.4 kJ/mol)**

{"conformer": "1", "shape": "C1-C2-O3-C4 180°; C2-O3-C4-C5 0°; C5-C6-C7-C8 -87°; C6-C7-C8-O9 61°; C7-C8-O9-H27 -62°", "relative_energy_kj_per_mol": 0.00}
{"conformer": "2", "shape": "C1-C2-O3-C4 77°; C2-O3-C4-C5 6°; C5-C6-C7-C8 -77°; C6-C7-C8-O9 -62°; C7-C8-O9-H27 52°", "relative_energy_kj_per_mol": 3.64}
{"conformer": "3", "shape": "C1-C2-O3-C4 179°; C2-O3-C4-C5 2°; C5-C6-C7-C8 -76°; C6-C7-C8-O9 177°; C7-C8-O9-H27 178°", "relative_energy_kj_per_mol": 5.02}
{"conformer": "4", "shape": "C1-C2-O3-C4 -180°; C2-O3-C4-C5 0°; C5-C6-C7-C8 59°; C6-C7-C8-O9 -75°; C7-C8-O9-H27 -71°", "relative_energy_kj_per_mol": 8.26}
{"conformer": "5", "shape": "C1-C2-O3-C4 78°; C2-O3-C4-C5 4°; C5-C6-C7-C8 -77°; C6-C7-C8-O9 175°; C7-C8-O9-H27 65°", "relative_energy_kj_per_mol": 10.20}